# Computed enthalpies of isomers (isolated molecules, 298.15 K)

## C11H12N6O2 (±0.8 kcal/mol)

isomer	enthalpy above the lowest of these (kcal/mol)
O=C(Nc1ccoc1)Nc1nnc2c(n1)NCCC2	0.0
O=C(N[C@]1(O)CCc2cnccc2C1)c1nnn[nH]1	3.9
NC(=O)c1c(CCO)cccc1/N=N/c1nnc[nH]1	26.3
N[C@H](NCc1ccccn1)c1cncnc1[N+](=O)[O-]	71.9

## C4H10N2OSi (±0.4 kcal/mol)

isomer	enthalpy above the lowest of these (kcal/mol)
CC(=O)NC(=N)C[SiH3]	0.0
CC(=O)N/C=N/C[SiH3]	10.4
CC(=O)NCC(=N)[SiH3]	11.1
N#C[C@](O)(CN)C[SiH3]	17.2
N#CCC[C@](N)(O)[SiH3]	19.2
NC/C=N/C(=O)C[SiH3]	19.5
N#C[C@](N)(CO)C[SiH3]	19.6
CO[C@](N)(C#N)C[SiH3]	26.8